Relaxed molecules: calculated positions (Å); atoms in no particular order

atom x y z
C1 1.417 -0.589 -1.568
H2 2.425 -0.794 -1.889
H3 -1.571 1.190 1.892
H4 0.110 -1.388 2.203
C5 1.985 -0.154 -4.262
O6 -1.937 -0.900 1.977
H7 -2.193 0.076 -0.352
C8 -1.179 -0.093 -0.692
C9 -1.091 0.427 3.879
C10 -0.849 0.107 -2.019
H11 -1.382 2.509 3.982
C12 -1.165 1.593 4.517
H13 2.274 -1.198 -4.122
H14 -1.010 1.664 5.583
H15 -0.886 -0.492 4.417
H16 -1.585 0.446 -2.735
C17 -1.274 0.293 2.426
H18 1.819 -1.149 0.458
C19 0.453 -0.137 -2.464
H20 2.709 0.492 -3.760
C21 -0.557 -0.734 1.650
C22 1.068 -0.790 -0.233
H23 1.966 0.079 -5.321
C24 -0.220 -0.540 0.220
O25 0.675 0.084 -3.786

Bonds of each atom but hydrogen, with their lengths:
C1: H2 1.078, C19 1.392, C22 1.394
C5: H13 1.092, H20 1.092, H23 1.084, O25 1.414
O6: C17 1.437, C21 1.428
C8: H7 1.083, C10 1.382, C24 1.397
C9: C12 1.331, H15 1.084, C17 1.471
C10: C8 1.382, H16 1.081, C19 1.397
C12: C9 1.331, H11 1.083, H14 1.080
C17: H3 1.085, O6 1.437, C9 1.471, C21 1.473
C19: C1 1.392, C10 1.397, O25 1.359
C21: H4 1.086, O6 1.428, C17 1.473, C24 1.482
C22: C1 1.394, H18 1.082, C24 1.388
C24: C8 1.397, C21 1.482, C22 1.388
O25: C5 1.414, C19 1.359

Double bond: C9=C12
Aromatic bonds: C1:C19, C1:C22, C8:C10, C8:C24, C10:C19, C22:C24

SMILES: C=C[C@@H]1O[C@H]1c1ccc(OC)cc1

Atoms in the order of the SMILES: C12, C9, C17, O6, C21, C24, C22, C1, C19, O25, C5, C10, C8

atom x y z
C1 0.568 0.260 -1.288
H2 -1.558 -1.545 -3.132
C3 0.581 0.979 1.106
C4 -0.655 -0.323 -1.530
H5 0.802 -0.327 3.570
C6 -0.689 -1.027 -2.760
S7 1.661 -0.044 -2.590
H8 -0.477 0.932 3.681
O9 -1.962 0.250 1.419
H10 0.745 -1.406 -4.386
H11 -0.892 -0.788 3.895
H12 0.936 1.675 1.855
C13 1.009 1.066 -0.163
C14 0.497 -0.962 -3.437
C15 -0.242 -0.087 3.379
H16 -1.501 -0.208 -0.869
S17 -0.582 -0.262 1.627
H18 1.760 1.820 -0.381

Bonds of each atom but hydrogen, with their lengths:
C1: C4 1.376, S7 1.727, C13 1.452
C3: H12 1.082, C13 1.342, S17 1.779
C4: C1 1.376, C6 1.418, H16 1.080
C6: H2 1.078, C4 1.418, C14 1.367
S7: C1 1.727, C14 1.707
O9: S17 1.487
C13: C1 1.452, C3 1.342, H18 1.086
C14: C6 1.367, S7 1.707, H10 1.077
C15: H5 1.088, H8 1.088, H11 1.086, S17 1.793
S17: C3 1.779, O9 1.487, C15 1.793

Double bonds: C3=C13, O9=S17
Aromatic bonds: C1:C4, C1:S7, C4:C6, C6:C14, S7:C14

C3=C13 Z: S17 and C1 on the same side

SMILES: C[S@@](=O)/C=C\c1cccs1

Atoms in the order of the SMILES: C15, S17, O9, C3, C13, C1, C4, C6, C14, S7

atom x y z
H1 -1.436 -1.520 -0.491
C2 0.311 -0.279 -0.362
S3 1.435 -1.587 3.425
H4 0.273 0.855 3.325
C5 -0.940 1.278 -2.334
H6 1.406 -3.874 3.968
C7 0.916 0.867 -0.863
N8 0.606 0.628 2.397
C9 1.027 -3.314 3.117
O10 -1.631 1.963 -3.286
C11 0.306 1.651 -1.844
H12 1.509 -3.680 2.213
H13 -2.529 -0.147 -2.242
C14 0.449 -0.770 2.117
C15 -1.562 0.127 -1.844
H16 -1.715 3.535 -4.529
H17 0.811 2.531 -2.210
H18 -1.242 -1.051 3.017
C19 -1.021 3.130 -3.799
H20 -0.048 -3.445 3.046
H21 -0.073 2.898 -4.287
C22 -0.942 -0.637 -0.872
H23 2.049 -0.890 0.724
C24 0.979 -1.088 0.718
H25 0.093 1.176 1.716
H26 -0.851 3.866 -3.011
O27 -0.893 -1.233 2.140
H28 1.887 1.162 -0.485
H29 0.826 -2.152 0.538

Bonds of each atom but hydrogen, with their lengths:
C2: C7 1.389, C22 1.399, C24 1.506
S3: C9 1.801, C14 1.830
C5: O10 1.361, C11 1.390, C15 1.397
C7: C2 1.389, C11 1.396, H28 1.083
N8: H4 1.012, C14 1.434, H25 1.014
C9: S3 1.801, H6 1.087, H12 1.088, H20 1.085
O10: C5 1.361, C19 1.413
C11: C5 1.390, C7 1.396, H17 1.079
C14: S3 1.830, N8 1.434, C24 1.529, O27 1.420
C15: C5 1.397, H13 1.081, C22 1.383
C19: O10 1.413, H16 1.086, H21 1.091, H26 1.092
C22: H1 1.081, C2 1.399, C15 1.383
C24: C2 1.506, C14 1.529, H23 1.088, H29 1.090
O27: C14 1.420, H18 0.961

Aromatic bonds: C2:C7, C2:C22, C5:C11, C5:C15, C7:C11, C15:C22

SMILES: COc1ccc(C[C@@](N)(O)SC)cc1

Atoms in the order of the SMILES: C19, O10, C5, C11, C7, C2, C24, C14, N8, O27, S3, C9, C22, C15